# Proton affinities of CC(C)c1cc2cccc(N(C)C)c2[nH]1 (calculated, gas phase, 298.15 K, ±0.6 kcal/mol)

ion formed                        atom  proton affinity (kcal/mol)
CC(C)c1cc2cccc([NH+](C)C)c2[nH]1  N     226.1